Bond lengths and angles of C=C(C)CC(=O)C(=O)CP(C)C, calculated (isolated molecules, atoms numbered as in the SMILES, hydrogens last)

{"bond": "C1=C2", "length_angstrom": 1.335}
{"bond": "C2-C3", "length_angstrom": 1.497}
{"bond": "C2-C4", "length_angstrom": 1.520}
{"bond": "C4-C5", "length_angstrom": 1.507}
{"bond": "C5=O6", "length_angstrom": 1.210}
{"bond": "C5-C7", "length_angstrom": 1.540}
{"bond": "C7=O8", "length_angstrom": 1.215}
{"bond": "C7-C9", "length_angstrom": 1.488}
{"bond": "C9-P10", "length_angstrom": 1.868}
{"bond": "P10-C11", "length_angstrom": 1.836}
{"bond": "P10-C12", "length_angstrom": 1.834}

{"angle": "C1-C2-C3", "value_degrees": 123.0}
{"angle": "C1-C2-C4", "value_degrees": 120.1}
{"angle": "C3-C2-C4", "value_degrees": 116.9}
{"angle": "C2-C4-C5", "value_degrees": 109.7}
{"angle": "C4-C5-O6", "value_degrees": 123.8}
{"angle": "C4-C5-C7", "value_degrees": 116.2}
{"angle": "O6-C5-C7", "value_degrees": 120.0}
{"angle": "C5-C7-O8", "value_degrees": 118.6}
{"angle": "C5-C7-C9", "value_degrees": 117.6}
{"angle": "O8-C7-C9", "value_degrees": 123.8}
{"angle": "C7-C9-P10", "value_degrees": 114.4}
{"angle": "C9-P10-C11", "value_degrees": 101.9}
{"angle": "C9-P10-C12", "value_degrees": 101.1}
{"angle": "C11-P10-C12", "value_degrees": 99.7}